**Computed proton affinities (isolated molecules, 298.15 K, from a machine-learned potential, ±2 kJ/mol)**

**CC(N)C(=O)NCBr**

ion formed: atom, proton affinity (kJ/mol)
- CC([NH3+])C(=O)NCBr: N, 909.0
- CC(N)C(=[OH+])NCBr: O, 896.1

**CC(N)C(=O)NCC(=O)O**

- CC([NH3+])C(=O)NCC(=O)O: N, 930.6
- CC(N)C(=[OH+])NCC(=O)O: O, 916.9

**CC(N)C(=O)NCC(C)(C)C**

- CC(N)C(=[OH+])NCC(C)(C)C: O, 939.7
- CC([NH3+])C(=O)NCC(C)(C)C: N, 939.5

**CC(N)C(=O)NCC(F)(F)F**

- CC([NH3+])C(=O)NCC(F)(F)F: N, 909.1
- CC(N)C(=[OH+])NCC(F)(F)F: O, 895.2

**CC(N)C(=O)NCCO**

- CC(N)C(=[OH+])NCCO: O, 945.6
- CC([NH3+])C(=O)NCCO: N, 938.0

**CC(N)C(=O)NCCc1ccccc1**

- CC(N)C(=[OH+])NCCc1ccccc1: O, 945.1
- CC([NH3+])C(=O)NCCc1ccccc1: N, 942.7